Calculated positions (Å) and forces (eV/Å, ±0.009), one bond to hydrogen stretched or pressed. Atoms in the order of the SMILES, hydrogens last

molecule,bond,relaxed length (Å),length (Å),"force on H, away from its neighbour (eV/Å)",energy above the relaxed shape (eV)
CS(=O)(=O)N1CCCO1,C6–H14,1.087,1.305,-3.957,0.526
C/C=C/C=C/C=C/c1ccc(C#N)cc1,C14–H27,1.081,1.189,-2.829,0.171
CN(C)CC(=O)/C=C/c1ccc([N+](=O)[O-])cc1,C7–H26,1.079,1.296,-4.226,0.555
CC(=O)N/C=C(\OC(F)(F)F)C1CC1,C13–H21,1.079,1.294,-4.198,0.553

**CS(=O)(=O)N1CCCO1**

atom x y z Fx Fy Fz
C1 0.124 1.734 -2.063 0.015 -0.016 0.012
S2 -0.882 0.754 -1.009 -0.058 0.048 -0.015
O3 -1.306 1.562 0.094 0.010 -0.016 -0.005
O4 -1.852 0.039 -1.776 -0.002 0.030 -0.036
N5 0.249 -0.412 -0.546 -0.143 -0.112 0.028
C6 -0.358 -1.526 0.235 -3.382 0.464 0.168
C7 0.278 -1.419 1.625 -0.134 0.058 0.035
C8 0.799 0.005 1.640 -0.024 -0.006 -0.009
O9 1.227 0.214 0.285 -0.024 -0.009 0.017
H10 0.447 1.120 -2.897 0.001 0.003 -0.007
H11 0.968 2.098 -1.485 -0.002 0.002 -0.001
H12 -0.501 2.558 -2.397 -0.008 -0.001 -0.002
H13 -0.118 -2.459 -0.262 -0.219 0.020 -0.014
H14 -1.655 -1.389 0.270 3.931 -0.436 -0.141
H15 -0.441 -1.608 2.418 0.025 -0.002 -0.015
H16 1.103 -2.121 1.719 -0.002 -0.021 -0.028
H17 0.023 0.724 1.898 0.001 -0.005 0.004
H18 1.680 0.151 2.257 0.016 -0.003 0.009

**C/C=C/C=C/C=C/c1ccc(C#N)cc1**

atom x y z Fx Fy Fz
C1 0.543 4.415 -4.629 -0.017 0.002 0.021
C2 0.584 3.794 -3.273 -0.022 -0.026 -0.015
C3 0.297 2.508 -3.018 0.001 0.011 0.023
C4 0.329 1.926 -1.695 0.008 0.035 -0.028
C5 0.032 0.636 -1.434 -0.005 -0.008 0.000
C6 0.052 0.067 -0.111 0.012 -0.001 0.045
C7 -0.253 -1.221 0.143 -0.005 -0.007 -0.017
C8 -0.273 -1.868 1.452 0.015 0.032 0.012
C9 0.129 -1.224 2.631 -0.014 0.009 0.012
C10 0.070 -1.872 3.851 0.010 0.037 -0.035
C11 -0.388 -3.191 3.922 -0.024 -0.107 0.052
C12 -0.454 -3.861 5.187 0.002 0.020 -0.026
N13 -0.509 -4.399 6.211 0.002 -0.015 0.027
C14 -0.780 -3.852 2.759 -0.868 -2.488 0.089
C15 -0.720 -3.191 1.541 -0.045 -0.130 -0.008
H16 1.518 4.820 -4.903 0.009 0.003 -0.009
H17 -0.164 5.245 -4.657 0.011 -0.011 -0.003
H18 0.248 3.688 -5.384 0.008 0.006 -0.002
H19 0.859 4.436 -2.442 0.007 0.009 0.010
H20 0.018 1.854 -3.838 -0.001 -0.005 -0.010
H21 0.605 2.580 -0.873 -0.003 -0.003 0.004
H22 -0.244 -0.019 -2.254 0.000 -0.006 -0.009
H23 0.320 0.735 0.701 -0.006 -0.016 -0.024
H24 -0.527 -1.854 -0.695 0.000 0.005 0.011
H25 0.491 -0.206 2.597 -0.006 -0.018 0.000
H26 0.378 -1.366 4.754 0.002 -0.010 0.005
H27 -1.167 -4.975 2.820 0.920 2.672 -0.138
H28 -1.029 -3.704 0.640 0.004 0.009 0.008

**CN(C)CC(=O)/C=C/c1ccc([N+](=O)[O-])cc1**

atom x y z Fx Fy Fz
C1 3.955 -0.009 -2.284 0.010 -0.040 0.017
N2 3.009 -0.312 -1.224 0.054 0.021 0.015
C3 3.051 -1.729 -0.901 0.001 -0.012 -0.018
C4 3.300 0.480 -0.043 -0.021 -0.018 -0.043
C5 2.201 0.398 1.001 0.103 0.005 -0.180
O6 2.472 0.371 2.186 -0.085 0.002 -0.055
C7 0.804 0.394 0.500 -0.541 0.253 -3.658
C8 -0.218 0.306 1.363 -0.066 0.016 -0.265
C9 -1.639 0.297 1.019 -0.054 0.002 -0.014
C10 -2.581 0.326 2.053 0.006 -0.003 -0.024
C11 -3.943 0.327 1.786 -0.014 -0.009 -0.009
C12 -4.352 0.293 0.464 0.011 -0.001 0.009
N13 -5.789 0.289 0.165 -0.006 0.005 -0.028
O14 -6.564 0.314 1.109 -0.007 0.000 0.014
O15 -6.122 0.263 -1.011 0.006 -0.002 0.021
C16 -3.450 0.256 -0.591 -0.007 0.003 -0.023
C17 -2.096 0.258 -0.306 0.003 -0.003 0.023
H18 3.891 1.045 -2.544 -0.003 0.031 -0.005
H19 4.991 -0.236 -1.994 0.011 0.005 -0.006
H20 3.711 -0.599 -3.165 -0.001 -0.002 -0.011
H21 2.800 -2.311 -1.786 0.002 0.003 0.002
H22 2.323 -1.958 -0.124 -0.014 0.000 0.010
H23 4.044 -2.043 -0.545 0.002 0.001 0.000
H24 4.245 0.200 0.443 -0.007 0.007 0.001
H25 3.374 1.531 -0.340 -0.006 -0.011 0.005
H26 0.644 0.470 -0.784 0.591 -0.255 4.177
H27 0.028 0.244 2.418 0.036 -0.002 -0.009
H28 -2.239 0.352 3.078 0.007 0.001 0.021
H29 -4.678 0.350 2.574 0.006 0.005 -0.005
H30 -3.814 0.225 -1.606 -0.003 0.001 0.026
H31 -1.388 0.221 -1.121 -0.019 -0.001 0.012

**CC(=O)N/C=C(\OC(F)(F)F)C1CC1**

atom x y z Fx Fy Fz
C1 -2.193 1.531 3.123 -0.023 0.009 0.005
C2 -2.073 0.527 2.007 0.007 0.017 0.007
O3 -3.010 -0.140 1.620 -0.016 -0.014 -0.002
N4 -0.825 0.429 1.442 0.016 0.029 0.010
C5 -0.566 -0.437 0.391 0.050 -0.015 -0.034
C6 0.620 -0.524 -0.212 -0.027 -0.009 0.060
O7 1.650 0.250 0.369 -0.021 -0.013 0.000
C8 2.320 1.109 -0.423 -0.020 -0.015 -0.022
F9 3.183 0.500 -1.234 0.016 -0.009 -0.008
F10 1.508 1.841 -1.185 0.007 0.026 0.025
F11 3.006 1.923 0.363 0.012 0.020 0.007
C12 0.986 -1.411 -1.325 -0.034 0.146 -0.018
C13 0.850 -0.944 -2.756 -1.486 3.450 -0.446
C14 -0.082 -1.984 -2.212 -0.044 0.098 -0.042
H15 -1.234 1.928 3.447 0.014 0.004 0.000
H16 -2.821 2.352 2.782 0.009 -0.012 0.000
H17 -2.694 1.056 3.962 -0.001 -0.003 0.000
H18 -0.073 0.997 1.790 -0.014 -0.019 -0.014
H19 -1.398 -1.055 0.099 -0.003 -0.001 -0.002
H20 1.837 -2.049 -1.124 0.020 0.011 -0.010
H21 0.371 0.244 -2.942 1.567 -3.852 0.578
H22 1.617 -1.251 -3.449 -0.019 0.154 -0.081
H23 0.047 -3.007 -2.531 -0.002 0.008 -0.027
H24 -1.104 -1.690 -2.032 -0.007 -0.011 0.013